Computed conformers of C=C(C)CC(=O)C[C@H](O)C#CC (gas phase, atoms numbered as in the SMILES, hydrogens last, machine-learned potential, ±0.004 eV)

conformer: shape, relative energy (eV)
- 1: C1-C2-C4-C5 -111°; C2-C4-C5-O6 -95°; C4-C5-C7-C8 -171°; C5-C7-C8-O9 -63°; C7-C8-O9-H23 64°; hydrogen bond O9-H···O6 2.09 Å, 0.000
- 2: C1-C2-C4-C5 -117°; C2-C4-C5-O6 -117°; C4-C5-C7-C8 167°; C5-C7-C8-O9 61°; C7-C8-O9-H23 -62°; hydrogen bond O9-H···O6 2.05 Å, 0.005
- 3: C1-C2-C4-C5 -12°; C2-C4-C5-O6 100°; C4-C5-C7-C8 164°; C5-C7-C8-O9 61°; C7-C8-O9-H23 -61°; hydrogen bond O9-H···O6 2.05 Å, 0.012
- 4: C1-C2-C4-C5 -112°; C2-C4-C5-O6 6°; C4-C5-C7-C8 -174°; C5-C7-C8-O9 -63°; C7-C8-O9-H23 66°; hydrogen bond O9-H···O6 2.11 Å, 0.026
- 5: C1-C2-C4-C5 -117°; C2-C4-C5-O6 -104°; C4-C5-C7-C8 -154°; C5-C7-C8-O9 -171°; C7-C8-O9-H23 -169°, 0.052